**Isomers (calculated, isolated molecules, 298.15 K)**

**C10H16O2 (±0.2 kcal/mol)**

isomer: relative enthalpy (kcal/mol)
- C=C(C)[C@H]1CC[C@@H](CCO)C1=O: 0.7
- C=C(C)[C@H]1CC[C@H](CCO)C1=O: 0.0

**C11H13NO (±0.6 kcal/mol)**

- C=C/C=C/N[C@H](C=C)c1ccco1: 32.6
- C=CCN/C=C\Oc1ccccc1: 16.5
- C=CCCO/C=C/c1ccncc1: 13.4
- C=CN[C@H](C=C)Oc1ccccc1: 11.9
- C=COC/C=C/c1ccc(N)cc1: 6.4
- C=C/C=C/OCc1ccc(N)cc1: 5.9
- C=C(C)/C=C/[C@H](O)c1ccncc1: 2.3
- C=C[C@H](O)/C=C/c1ccc(N)cc1: 0.0